Computed bonds broken and formed (isolated molecules, 298.15 K, bond dissociation enthalpies in kcal/mol, ±0.6 kcal/mol)

CCCNc1cccc(C(N)=O)c1 + Cl (hydrogen chloride) -> NC(=O)c1cccc(NCCl)c1 + CC (ethane); broken C-C in CCCNc1cccc(C(N)=O)c1 80.3, Cl-H in Cl (hydrogen chloride) 103.0; formed C-Cl in NC(=O)c1cccc(NCCl)c1 78.4, C-H in CC (ethane) 101.0; ΔH 183.3 - 179.4 = 3.9 kcal/mol